Calculated conformers (gas phase, atoms numbered as in the SMILES, hydrogens last, machine-learned potential, ±0.4 kJ/mol):

C=C/C=C(\C(=O)OC)C(=O)C(=C)C

| conformer | shape | relative energy (kJ/mol) |
| --- | --- | --- |
| 1 | C1-C2-C3-C4 179°; C3-C4-C5-O6 37°; C4-C5-O7-C8 -178°; C3-C4-C9-O10 38°; C4-C9-C11-C12 25° | 0.0 |
| 2 | C1-C2-C3-C4 179°; C3-C4-C5-O6 -137°; C4-C5-O7-C8 -179°; C3-C4-C9-O10 34°; C4-C9-C11-C12 28° | 5.4 |
| 3 | C1-C2-C3-C4 179°; C3-C4-C5-O6 31°; C4-C5-O7-C8 -179°; C3-C4-C9-O10 37°; C4-C9-C11-C12 -160° | 8.4 |

C=C/C=C(\C(=O)OC)C(=O)C(C)(C)C

| conformer | shape | relative energy (kJ/mol) |
| --- | --- | --- |
| 1 | C1-C2-C3-C4 180°; C3-C4-C5-O6 -28°; C4-C5-O7-C8 179°; C3-C4-C9-O10 -50°; C4-C9-C11-C12 124° | 0.0 |
| 2 | C1-C2-C3-C4 179°; C3-C4-C5-O6 -141°; C4-C5-O7-C8 -179°; C3-C4-C9-O10 38°; C4-C9-C11-C12 12° | 3.7 |

C=C/C=C(\C(=O)OC)C(=O)C1CC1

| conformer | shape | relative energy (kJ/mol) |
| --- | --- | --- |
| 1 | C1-C2-C3-C4 -179°; C3-C4-C5-O6 -36°; C4-C5-O7-C8 -180°; C3-C4-C9-O10 -27°; C4-C9-C11-C12 148° | 0.0 |
| 2 | C1-C2-C3-C4 178°; C3-C4-C5-O6 -135°; C4-C5-O7-C8 -179°; C3-C4-C9-O10 8°; C4-C9-C11-C12 -146° | 1.9 |
| 3 | C1-C2-C3-C4 -179°; C3-C4-C5-O6 -46°; C4-C5-O7-C8 177°; C3-C4-C9-O10 152°; C4-C9-C11-C12 136° | 3.7 |
| 4 | C1-C2-C3-C4 -179°; C3-C4-C5-O6 160°; C4-C5-O7-C8 -178°; C3-C4-C9-O10 33°; C4-C9-C11-C12 -144° | 6.7 |

C=C/C=C(/C(=O)OC)C(=O)c1ccco1

| conformer | shape | relative energy (kJ/mol) |
| --- | --- | --- |
| 1 | C1-C2-C3-C4 -178°; C3-C4-C5-O6 -13°; C4-C5-O7-C8 179°; C3-C4-C9-O10 -52°; C4-C9-C11-C12 173° | 0.0 |
| 2 | C1-C2-C3-C4 179°; C3-C4-C5-O6 -165°; C4-C5-O7-C8 -177°; C3-C4-C9-O10 51°; C4-C9-C11-C12 -173° | 2.6 |
| 3 | C1-C2-C3-C4 -179°; C3-C4-C5-O6 -13°; C4-C5-O7-C8 -179°; C3-C4-C9-O10 -61°; C4-C9-C11-C12 -6° | 4.7 |

C=C/C=C(\C(=O)OC)C(=O)c1ccco1

| conformer | shape | relative energy (kJ/mol) |
| --- | --- | --- |
| 1 | C1-C2-C3-C4 -179°; C3-C4-C5-O6 -35°; C4-C5-O7-C8 178°; C3-C4-C9-O10 -33°; C4-C9-C11-C12 174° | 0.0 |
| 2 | C1-C2-C3-C4 -178°; C3-C4-C5-O6 132°; C4-C5-O7-C8 180°; C3-C4-C9-O10 -27°; C4-C9-C11-C12 170° | 5.5 |
| 3 | C1-C2-C3-C4 -179°; C3-C4-C5-O6 -40°; C4-C5-O7-C8 178°; C3-C4-C9-O10 -36°; C4-C9-C11-C12 -12° | 5.8 |

C=C/C=C(\C(=O)OC)C1CC1

| conformer | shape | relative energy (kJ/mol) |
| --- | --- | --- |
| 1 | C1-C2-C3-C4 179°; C3-C4-C5-O6 17°; C4-C5-O7-C8 180°; C3-C4-C9-C10 -100° | 0.0 |
| 2 | C1-C2-C3-C4 180°; C3-C4-C5-O6 158°; C4-C5-O7-C8 180°; C3-C4-C9-C10 98° | 4.0 |
| 3 | C1-C2-C3-C4 -179°; C3-C4-C5-O6 -33°; C4-C5-O7-C8 179°; C3-C4-C9-C10 -133° | 5.8 |
| 4 | C1-C2-C3-C4 -180°; C3-C4-C5-O6 165°; C4-C5-O7-C8 -180°; C3-C4-C9-C10 -34° | 5.9 |